Computed electron affinities of radicals (gas phase, 298.15 K, from a machine-learned potential, ±0.02 eV)

radical,anion,electron affinity (eV)
COCCc1cccc([S])c1,COCCc1cccc([S-])c1,2.400